Vibrations of NC(=O)C1(NO)CCCCCCC1, C9H18N2O2, computed (isolated molecules, harmonic)

Vibrational wavenumbers, cm⁻¹: 64, 80, 118, 121, 158, 186, 230, 241, 248, 284, 302, 329, 359, 372, 416, 421, 448, 473, 498, 573, 593, 636, 699, 736, 762, 776, 837, 851, 879, 900, 914, 930, 987, 1020, 1027, 1039, 1074, 1099, 1110, 1122, 1138, 1156, 1183, 1210, 1248, 1263, 1285, 1298, 1305, 1330, 1339, 1345, 1380, 1384, 1388, 1395, 1400, 1404, 1423, 1486, 1490, 1491, 1494, 1498, 1504, 1519, 1524, 1595, 1764, 3013, 3022, 3023, 3032, 3036, 3039, 3059, 3066, 3071, 3075, 3079, 3081, 3094, 3137, 3491, 3585, 3726, 3828
Zero-point energy: 173.8 kcal/mol
Entropy at 298.15 K (vibrations below 60 cm^-1 counted as 60): 469.9 J/(mol K)
Rotational constants (GHz): 1.208, 0.607, 0.511